Electron affinities of radicals, calculated (isolated molecules, 298.15 K, machine-learned potential, ±1.7 kJ/mol)

radical: anion; electron affinity (kJ/mol)
CC([O])CCl: CC([O-])CCl; 233